Heats of reaction, calculated (gas phase, 298.15 K, machine-learned potential, ±0.03 eV):

| reaction | type | ΔH (eV) | ΔG (eV) |
| --- | --- | --- | --- |
| CCC(=O)C[N+](=O)[O-] + methanol (CO) = CCC(O)(C[N+](=O)[O-])OC | addition of methanol to the carbonyl group | -0.540 | 0.071 |
| CCC(=O)C[N+](=O)[O-] + chlorine (ClCl) = CCC(=O)C(Cl)[N+](=O)[O-] + hydrogen chloride (Cl) | chlorination of a saturated carbon | -0.943 | -0.910 |
| CCC(=O)C[N+](=O)[O-] + hydrogen cyanide (C#N) = CCC(O)(C#N)C[N+](=O)[O-] | addition of hydrogen cyanide to the carbonyl group | -0.527 | 0.000 |
| CCC(=O)C[N+](=O)[O-] + hydroxylamine (NO) = CCC(C[N+](=O)[O-])=NO + water (O) | oxime formation | -0.485 | -0.398 |
| C=CC(=O)CC(F)F + hydrogen bromide (Br) = O=C(CCBr)CC(F)F | addition of hydrogen bromide to the C=C bond | -0.692 | -0.246 |
| C=CC(=O)CC(F)F + hydrogen chloride (Cl) = O=C(CCCl)CC(F)F | addition of hydrogen chloride to the C=C bond | -0.599 | -0.156 |
| C=CC(=O)CC(F)F + hydrogen cyanide (C#N) = C=CC(O)(C#N)CC(F)F | addition of hydrogen cyanide to the carbonyl group | -0.357 | 0.143 |
| C=CC(=O)CC(F)F + hydrogen ([H][H]) = C=CC(O)CC(F)F | hydrogenation of the C=O bond | -0.655 | -0.281 |
| CN1CCC([N+](=O)[O-])C1 + 3 hydrogen ([H][H]) = CN1CCC(N)C1 + 2 water (O) | reduction of the nitro group with hydrogen | -4.471 | -4.321 |
| CN1CCC([N+](=O)[O-])C1 + chlorine (ClCl) = CN1CCC([N+](=O)[O-])C1Cl + hydrogen chloride (Cl) | chlorination of a saturated carbon | -1.520 | -1.501 |
| CN1CCC([N+](=O)[O-])C1 + chlorine (ClCl) = CN1CCC(Cl)([N+](=O)[O-])C1 + hydrogen chloride (Cl) | chlorination of a saturated carbon | -1.099 | -1.068 |
| NC(=O)C1C2CCCC21 + chlorine (ClCl) = NC(=O)C1(Cl)C2CCCC21 + hydrogen chloride (Cl) | chlorination of a saturated carbon | -1.200 | -1.161 |
| NC(=O)C1C2CCCC21 + water (O) = ammonia (N) + O=C(O)C1C2CCCC21 | hydrolysis of the C(=O)-N bond | 0.020 | 0.040 |
| NC(=O)C1C2CCCC21 + chlorine (ClCl) = NC(=O)C1C2CCCC21Cl + hydrogen chloride (Cl) | chlorination of a saturated carbon | -1.172 | -1.131 |
| NC(=O)C1C2CCCC21 + methane (C) = CC1C2CCCC12 + formamide (NC=O) | exchange of groups with methane | 0.490 | 0.403 |
| CC(C)n1cnnn1 + chlorine (ClCl) = CC(CCl)n1cnnn1 + hydrogen chloride (Cl) | chlorination of a saturated carbon | -1.173 | -1.151 |
| CC(C)n1cnnn1 + nitric acid (O[N+](=O)[O-]) = CC(C)n1nnnc1[N+](=O)[O-] + water (O) | nitration of the aromatic ring with nitric acid | -0.759 | -0.690 |
| CC(C)n1cnnn1 + chlorine (ClCl) = CC(C)n1nnnc1Cl + hydrogen chloride (Cl) | chlorination of the aromatic ring | -1.091 | -1.063 |
| CC(C)n1cnnn1 + chlorine (ClCl) = CC(C)(Cl)n1cnnn1 + hydrogen chloride (Cl) | chlorination of a saturated carbon | -1.231 | -1.185 |
| CC(C[N+](=O)[O-])N(C)C + chlorine (ClCl) = CN(C)C(C)(Cl)C[N+](=O)[O-] + hydrogen chloride (Cl) | chlorination of a saturated carbon | -1.491 | -1.439 |
| CC(C[N+](=O)[O-])N(C)C + 3 hydrogen ([H][H]) = CC(CN)N(C)C + 2 water (O) | reduction of the nitro group with hydrogen | -4.471 | -4.317 |
| CC(C[N+](=O)[O-])N(C)C + methane (C) = CCN(C)C + CC[N+](=O)[O-] | exchange of groups with methane | 0.167 | 0.054 |
| CC(C[N+](=O)[O-])N(C)C + chlorine (ClCl) = CC(C[N+](=O)[O-])N(C)CCl + hydrogen chloride (Cl) | chlorination of a saturated carbon | -1.503 | -1.479 |